Bond strengths, calculated (gas phase, 298.15 K, ±0.5 kcal/mol)

CC(=O)C1CCCC1F:

bond: radicals formed | bond dissociation enthalpy (kcal/mol)
- C-F: CC(=O)C1[CH]CCC1 + fluorine atom ([F]) | 112.9
- C-H: CC(=O)C1CC[CH]C1F + hydrogen atom ([H]) | 98.6
- C-H: CC(=O)C1CCC[C]1F + hydrogen atom ([H]) | 97.8
- C-H: CC(=O)C1C[CH]CC1F + hydrogen atom ([H]) | 97.7
- C-H: CC(=O)C1[CH]CCC1F + hydrogen atom ([H]) | 96.7
- C-H: [CH2]C(=O)C1CCCC1F + hydrogen atom ([H]) | 96.4
- C-H: CC(=O)[C]1CCCC1F + hydrogen atom ([H]) | 89.5
- C-C: methyl radical ([CH3]) + O=[C]C1CCCC1F | 85.2
- C-C: acetyl radical (C[C]=O) + FC1[CH]CCC1 | 80.8

CCC(C)C(=O)N=[N+]=[N-]:

- C-H: [CH2]C(CC)C(=O)N=[N+]=[N-] + hydrogen atom ([H]) | 102.1
- C-H: [CH2]CC(C)C(=O)N=[N+]=[N-] + hydrogen atom ([H]) | 101.7
- C-H: C[CH]C(C)C(=O)N=[N+]=[N-] + hydrogen atom ([H]) | 99.2
- C-C: methyl radical ([CH3]) + [CH2]C(C)C(=O)N=[N+]=[N-] | 90.2
- C-H: CC[C](C)C(=O)N=[N+]=[N-] + hydrogen atom ([H]) | 89.1
- C-C: C[CH]CC + [N-]=[N+]=N[C]=O | 88.9
- C-C: CC[CH]C(=O)N=[N+]=[N-] + methyl radical ([CH3]) | 82.0
- C-C: ethyl radical ([CH2]C) + C[CH]C(=O)N=[N+]=[N-] | 80.4
- C-N: CCC(C)[C]=O + [N]=[N+]=[N-] | 78.7

C=CC(OC#N)C(=O)O:

- C-H: [CH]=CC(OC#N)C(=O)O + hydrogen atom ([H]) | 112.4
- O-H: C=CC(OC#N)C([O])=O + hydrogen atom ([H]) | 111.6
- C-H: C=[C]C(OC#N)C(=O)O + hydrogen atom ([H]) | 111.5
- C-O: C=CC([C]=O)OC#N + hydroxyl radical ([OH]) | 108.4
- C-O: C=CC([O])C(=O)O + [C]#N | 106.7
- C-C: vinyl radical ([CH]=C) + N#CO[CH]C(=O)O | 95.0
- C-H: C=C[C](OC#N)C(=O)O + hydrogen atom ([H]) | 81.5
- C-C: C=C[CH]OC#N + O=[C]O | 73.0
- C-O: C=C[CH]C(=O)O + N#C[O] | 42.5

Nc1csc(CO)n1:

- C-H: Nc1[c]sc(CO)n1 + hydrogen atom ([H]) | 115.0
- C-N: amino radical ([NH2]) + OCc1n[c]cs1 | 107.5
- O-H: Nc1csc(C[O])n1 + hydrogen atom ([H]) | 105.9
- C-C: Nc1cs[c]n1 + [CH2]O | 100.8
- N-H: [NH]c1csc(CO)n1 + hydrogen atom ([H]) | 88.4
- C-O: [CH2]c1nc(N)cs1 + hydroxyl radical ([OH]) | 78.5
- C-H: Nc1csc([CH]O)n1 + hydrogen atom ([H]) | 77.9

OCCCCC(F)(F)F:

- C-F: OCCCC[C](F)F + fluorine atom ([F]) | 127.9
- O-H: [O]CCCCC(F)(F)F + hydrogen atom ([H]) | 104.9
- C-H: OCCC[CH]C(F)(F)F + hydrogen atom ([H]) | 102.0
- C-C: [CH2]CCCO + F[C](F)F | 102.0
- C-H: OC[CH]CCC(F)(F)F + hydrogen atom ([H]) | 100.1
- C-H: OCC[CH]CC(F)(F)F + hydrogen atom ([H]) | 99.4
- C-H: O[CH]CCCC(F)(F)F + hydrogen atom ([H]) | 94.7
- C-O: hydroxyl radical ([OH]) + [CH2]CCCC(F)(F)F | 94.1
- C-C: [CH2]CCO + [CH2]C(F)(F)F | 93.2
- C-C: [CH2]CO + [CH2]CC(F)(F)F | 90.4
- C-C: [CH2]O + [CH2]CCC(F)(F)F | 86.6

O=P(O)(O)C1CCCO1:

- O-P: O=[P](O)C1CCCO1 + hydroxyl radical ([OH]) | 120.9
- O-H: [O]P(=O)(O)C1CCCO1 + hydrogen atom ([H]) | 116.1
- C-H: O=P(O)(O)C1C[CH]CO1 + hydrogen atom ([H]) | 99.1
- C-H: O=P(O)(O)C1[CH]CCO1 + hydrogen atom ([H]) | 98.5
- C-H: O=P(O)(O)C1CC[CH]O1 + hydrogen atom ([H]) | 95.4
- C-H: O=P(O)(O)[C]1CCCO1 + hydrogen atom ([H]) | 90.9
- C-P: O=[P](O)O + [CH]1CCCO1 | 84.2

C=C(C)C=C[N+](=O)[O-]:

- C-C: C=[C]C + [CH]=C[N+](=O)[O-] | 117.3
- C-H: C=C(C)C=[C][N+](=O)[O-] + hydrogen atom ([H]) | 116.8
- C-H: [CH]=C(C)C=C[N+](=O)[O-] + hydrogen atom ([H]) | 113.1
- C-H: C=C(C)[C]=C[N+](=O)[O-] + hydrogen atom ([H]) | 105.4
- C-H: [CH2]C(=C)C=C[N+](=O)[O-] + hydrogen atom ([H]) | 91.4
- C-C: C=[C]C=C[N+](=O)[O-] + methyl radical ([CH3]) | 91.0
- C-N: [CH]=CC(=C)C + O=[N+][O-] | 72.4

CSC1(C)CSC1:

- C-H: [CH2]C1(SC)CSC1 + hydrogen atom ([H]) | 102.2
- C-H: [CH2]SC1(C)CSC1 + hydrogen atom ([H]) | 93.4
- C-H: CSC1(C)[CH]SC1 + hydrogen atom ([H]) | 92.3
- C-C: CS[C]1CSC1 + methyl radical ([CH3]) | 84.3
- C-S: methyl radical ([CH3]) + CC1([S])CSC1 | 73.9
- C-S: C[S] + C[C]1CSC1 | 72.3